Computed bond strengths (gas phase, 298.15 K, some bonds left out, ±0.6 kcal/mol)

C=CC(SC=CCO)C1CO1

| bond | radicals formed | bond dissociation enthalpy (kcal/mol) |
| --- | --- | --- |
| C-S | C=C[CH]C1CO1 + OCC=C[S] | 51.8 |
| C-O | [CH2]C=CSC(C=C)C1CO1 + [OH] | 76.8 |
| C-C | C=C[CH]SC=CCO + [CH]1CO1 | 78.1 |
| C-H | C=CC(SC=C[CH]O)C1CO1 + [H] | 78.2 |
| C-H | C=C[C](SC=CCO)C1CO1 + [H] | 82.9 |
| C-S | C=CC([S])C1CO1 + [CH]=CCO | 87.2 |
| C-C | [CH]=C + OCC=CS[CH]C1CO1 | 92.5 |
| C-C | [CH]=CSC(C=C)C1CO1 + [CH2]O | 98.6 |
| C-H | C=CC(SC=CCO)[C]1CO1 + [H] | 100.7 |
| C-H | C=CC(S[C]=CCO)C1CO1 + [H] | 103.2 |
| C-H | C=CC(SC=CCO)C1[CH]O1 + [H] | 104.3 |
| O-H | C=CC(SC=CC[O])C1CO1 + [H] | 105.9 |
| C-H | C=[C]C(SC=CCO)C1CO1 + [H] | 109.4 |
| C-H | C=CC(SC=[C]CO)C1CO1 + [H] | 110.5 |
| C-H | [CH]=CC(SC=CCO)C1CO1 + [H] | 111.9 |

C=CC(SC=CCc1ccccc1)C(=C)C

| bond | radicals formed | bond dissociation enthalpy (kcal/mol) |
| --- | --- | --- |
| C-S | C=C[CH]C(=C)C + [S]C=CCc1ccccc1 | 43.5 |
| C-H | C=C[C](SC=CCc1ccccc1)C(=C)C + [H] | 77.2 |
| C-H | C=CC(SC=C[CH]c1ccccc1)C(=C)C + [H] | 79.1 |
| C-C | C=C[CH]SC=CCc1ccccc1 + C=[C]C | 80.4 |
| C-C | [CH]=C + C=C(C)[CH]SC=CCc1ccccc1 | 82.5 |
| C-C | [CH2]C=CSC(C=C)C(=C)C + [c]1ccccc1 | 86.0 |
| C-S | C=CC([S])C(=C)C + [CH]=CCc1ccccc1 | 87.7 |
| C-H | [CH2]C(=C)C(C=C)SC=CCc1ccccc1 + [H] | 89.3 |
| C-C | [CH]=CSC(C=C)C(=C)C + [CH2]c1ccccc1 | 89.8 |
| C-C | C=[C]C(C=C)SC=CCc1ccccc1 + [CH3] | 98.9 |
| C-H | C=CC(S[C]=CCc1ccccc1)C(=C)C + [H] | 103.0 |
| C-H | C=[C]C(SC=CCc1ccccc1)C(=C)C + [H] | 106.7 |
| C-H | C=CC(SC=[C]Cc1ccccc1)C(=C)C + [H] | 108.4 |
| C-H | [CH]=CC(SC=CCc1ccccc1)C(=C)C + [H] | 111.2 |
| C-H | [CH]=C(C)C(C=C)SC=CCc1ccccc1 + [H] | 111.9 |
| C-H | C=CC(SC=CCc1c[c]ccc1)C(=C)C + [H] | 112.5 |
| C-H | C=CC(SC=CCc1[c]cccc1)C(=C)C + [H] | 112.7 |
| C-H | C=CC(SC=CCc1cc[c]cc1)C(=C)C + [H] | 112.8 |

C=CC(SC=CF)c1ccncc1

| bond | radicals formed | bond dissociation enthalpy (kcal/mol) |
| --- | --- | --- |
| C-S | C=C[CH]c1ccncc1 + FC=C[S] | 43.6 |
| C-H | C=C[C](SC=CF)c1ccncc1 + [H] | 78.5 |
| C-C | [CH]=C + FC=CS[CH]c1ccncc1 | 84.1 |
| C-C | C=C[CH]SC=CF + [c]1ccncc1 | 84.4 |
| C-S | C=CC([S])c1ccncc1 + [CH]=CF | 89.3 |
| C-H | C=CC(S[C]=CF)c1ccncc1 + [H] | 104.8 |
| C-H | C=CC(SC=CF)c1c[c]ncc1 + [H] | 107.3 |
| C-H | C=[C]C(SC=CF)c1ccncc1 + [H] | 108.1 |
| C-H | [CH]=CC(SC=CF)c1ccncc1 + [H] | 111.7 |
| C-H | C=CC(SC=[C]F)c1ccncc1 + [H] | 112.8 |
| C-H | C=CC(SC=CF)c1[c]cncc1 + [H] | 113.4 |
| C-F | [CH]=CSC(C=C)c1ccncc1 + [F] | 122.7 |

C=CC(SC=CN(C)C)C(C)=O

| bond | radicals formed | bond dissociation enthalpy (kcal/mol) |
| --- | --- | --- |
| C-S | C=C[CH]C(C)=O + CN(C)C=C[S] | 40.4 |
| C-C | C=C[CH]SC=CN(C)C + C[C]=O | 65.4 |
| C-N | C=CC(SC=C[N]C)C(C)=O + [CH3] | 65.8 |
| C-H | C=C[C](SC=CN(C)C)C(C)=O + [H] | 78.8 |
| C-C | [CH]=C + CC(=O)[CH]SC=CN(C)C | 85.0 |
| C-C | C=CC([C]=O)SC=CN(C)C + [CH3] | 85.0 |
| C-S | C=CC([S])C(C)=O + [CH]=CN(C)C | 89.8 |
| C-H | [CH2]N(C)C=CSC(C=C)C(C)=O + [H] | 91.8 |
| C-H | [CH2]C(=O)C(C=C)SC=CN(C)C + [H] | 97.2 |
| C-N | [CH]=CSC(C=C)C(C)=O + C[N]C | 97.5 |
| C-H | C=CC(S[C]=CN(C)C)C(C)=O + [H] | 103.9 |
| C-H | C=CC(SC=[C]N(C)C)C(C)=O + [H] | 105.1 |
| C-H | C=[C]C(SC=CN(C)C)C(C)=O + [H] | 110.1 |
| C-H | [CH]=CC(SC=CN(C)C)C(C)=O + [H] | 111.0 |

C=CC(SC=CN(C)C)c1ccc(F)cc1

| bond | radicals formed | bond dissociation enthalpy (kcal/mol) |
| --- | --- | --- |
| C-S | C=C[CH]c1ccc(F)cc1 + CN(C)C=C[S] | 37.7 |
| C-N | C=CC(SC=C[N]C)c1ccc(F)cc1 + [CH3] | 64.4 |
| C-H | C=C[C](SC=CN(C)C)c1ccc(F)cc1 + [H] | 77.6 |
| C-C | [CH]=C + CN(C)C=CS[CH]c1ccc(F)cc1 | 84.2 |
| C-C | C=C[CH]SC=CN(C)C + Fc1cc[c]cc1 | 85.3 |
| C-S | C=CC([S])c1ccc(F)cc1 + [CH]=CN(C)C | 88.8 |
| C-H | [CH2]N(C)C=CSC(C=C)c1ccc(F)cc1 + [H] | 91.0 |
| C-N | [CH]=CSC(C=C)c1ccc(F)cc1 + C[N]C | 96.6 |
| C-H | C=CC(S[C]=CN(C)C)c1ccc(F)cc1 + [H] | 102.7 |
| C-H | C=CC(SC=[C]N(C)C)c1ccc(F)cc1 + [H] | 104.0 |
| C-H | C=[C]C(SC=CN(C)C)c1ccc(F)cc1 + [H] | 107.3 |
| C-H | [CH]=CC(SC=CN(C)C)c1ccc(F)cc1 + [H] | 111.4 |
| C-H | C=CC(SC=CN(C)C)c1[c]cc(F)cc1 + [H] | 112.9 |
| C-H | C=CC(SC=CN(C)C)c1c[c]c(F)cc1 + [H] | 115.0 |
| C-F | C=CC(SC=CN(C)C)c1cc[c]cc1 + [F] | 126.6 |

C=CC(SC=CO)C(=O)OC

| bond | radicals formed | bond dissociation enthalpy (kcal/mol) |
| --- | --- | --- |
| C-S | C=C[CH]C(=O)OC + OC=C[S] | 40.8 |
| C-C | C=C[CH]SC=CO + CO[C]=O | 74.5 |
| C-H | C=C[C](SC=CO)C(=O)OC + [H] | 80.1 |
| O-H | C=CC(SC=C[O])C(=O)OC + [H] | 80.7 |
| C-C | [CH]=C + COC(=O)[CH]SC=CO | 90.9 |
| C-S | C=CC([S])C(=O)OC + [CH]=CO | 92.2 |
| C-H | [CH2]OC(=O)C(C=C)SC=CO + [H] | 100.0 |
| C-O | C=CC([C]=O)SC=CO + C[O] | 100.8 |
| C-H | C=CC(S[C]=CO)C(=O)OC + [H] | 105.8 |
| C-H | C=CC(SC=[C]O)C(=O)OC + [H] | 108.7 |
| C-H | C=[C]C(SC=CO)C(=O)OC + [H] | 110.4 |
| C-H | [CH]=CC(SC=CO)C(=O)OC + [H] | 111.6 |
| C-O | [CH]=CSC(C=C)C(=O)OC + [OH] | 113.3 |